Electron affinities of radicals, calculated (isolated molecules, 298.15 K, from a machine-learned potential, ±0.02 eV)

| radical | anion | electron affinity (eV) |
| --- | --- | --- |
| [CH2]C(=O)c1ccc(C(F)(F)F)cn1 | [CH2-]C(=O)c1ccc(C(F)(F)F)cn1 | 2.367 |
| CCc1nc2ccc([NH])cc2[nH]1 | CCc1nc2ccc([NH-])cc2[nH]1 | 1.507 |
| CCC1=Nc2ccc(N)cc2[N]1 | CCc1nc2ccc(N)cc2[n-]1 | 2.599 |
| [CH2]C(=O)CC(N)C(=O)NCC(N)=O | [CH2-]C(=O)CC(N)C(=O)NCC(N)=O | 2.895 |
| CC(=O)[CH]C(N)C(=O)NCC(N)=O | CC(=O)[CH-]C(N)C(=O)NCC(N)=O | 2.978 |
| CC(=O)C[C](N)C(=O)NCC(N)=O | CC(=O)C[C-](N)C(=O)NCC(N)=O | 1.881 |
| CC(=O)CC(N)C(=O)[N]CC(N)=O | CC(=O)CC(N)C(=O)[N-]CC(N)=O | 3.577 |
| CC(=O)CC(N)C(=O)N[CH]C(N)=O | CC(=O)CC(N)C(=O)N[CH-]C(N)=O | 1.582 |
| CC(=O)CC(N)C(=O)NCC([NH])=O | CC(=O)CC(N)C(=O)NCC([NH-])=O | 3.303 |